Enthalpies of isomers (calculated, gas phase, 298.15 K):

C6H11Cl (±0.7 kJ/mol)

isomer: relative enthalpy (kJ/mol)
CC[C@H]1C[C@H]1CCl: 6
CC[C@H]1C[C@@H]1CCl: 0

C10H8BrN3O (±3 kJ/mol)

C#Cc1ncccc1/C(N)=C(Br)\C=N\O: 368
O=C(Nc1ccccc1)n1cncc1Br: 0

C12H19BrOSi (±3 kJ/mol)

C[Si](C)(C)[C@H](Br)CCOc1ccccc1: 6
COc1ccc([C@H](Br)C[Si](C)(C)C)cc1: 5
C[Si](C)(C)CC[C@H](Br)Oc1ccccc1: 0